**Calculated proton affinity by substituent (gas phase, 298.15 K, ±0.5 kcal/mol)**

substituent	molecule	product	proton affinity (kcal/mol)
cyano	N#Cc1cnc(C2CC2)cn1	N#Cc1cnc(C2CC2)c[nH+]1	203.7
ethyl	CCc1cnc(C2CC2)cn1	CCc1cnc(C2CC2)c[nH+]1	221.2
amino	Nc1cnc(C2CC2)cn1	Nc1cnc(C2CC2)c[nH+]1	220.5
cyclopropyl	c1nc(C2CC2)cnc1C1CC1	c1[nH+]c(C2CC2)cnc1C1CC1	221.4
aminomethyl	NCc1cnc(C2CC2)cn1	NCc1cnc(C2CC2)c[nH+]1	228.1
methylthio	CSc1cnc(C2CC2)cn1	CSc1cnc(C2CC2)c[nH+]1	218.3
formyl	O=Cc1cnc(C2CC2)cn1	O=Cc1cnc(C2CC2)c[nH+]1	210.9
trifluoromethyl	FC(F)(F)c1cnc(C2CC2)cn1	FC(F)(F)c1cnc(C2CC2)c[nH+]1	206.3
tert-butyl	CC(C)(C)c1cnc(C2CC2)cn1	CC(C)(C)c1cnc(C2CC2)c[nH+]1	223.1
methoxy	COc1cnc(C2CC2)cn1	COc1cnc(C2CC2)c[nH+]1	214.7
carboxy	O=C(O)c1cnc(C2CC2)cn1	O=C(O)c1cnc(C2CC2)c[nH+]1	212.1
acetoxy	CC(=O)Oc1cnc(C2CC2)cn1	CC(=O)Oc1cnc(C2CC2)c[nH+]1	219.3